# Geometry (calculated, isolated molecules, Å, at the energy minimum)

## CO[C@@]1(C[C@@H](C)c2c[nH]nc2S)NCCO1, C10H17N3O2S

Rotational constants (GHz): 0.852, 0.308, 0.295

33
CO[C@@]1(C[C@@H](C)c2c[nH]nc2S)NCCO1 C10H17N3O2S
H 2.0405 -0.6809 0.0079
H 0.7796 1.2598 1.1641
H -2.8775 -0.8375 -0.6643
N 0.4144 -1.1048 2.0549
N -1.6198 2.6521 -2.2083
H -1.3842 -0.3995 -1.5084
C 2.2496 1.8591 -0.2620
H 0.8586 -0.5379 -1.2776
H -3.0063 3.3351 -0.8917
H -0.3330 1.8747 -4.2466
H -1.5999 2.4723 1.0436
H -0.4492 -0.8386 2.5099
H 2.1883 2.9269 -0.0563
H -0.8749 -3.5286 1.6182
C 0.1116 -1.2053 0.6288
C -0.4692 2.0270 -1.9765
C 1.0306 -0.3375 -0.2184
H 3.0668 1.4376 0.3229
C 0.1847 -3.3423 1.4233
O -1.2526 -0.8722 0.5217
C 0.9328 1.1625 0.0872
C -1.3297 2.3958 0.0050
C 0.7994 -2.4544 2.4886
H 2.4946 1.7364 -1.3177
C -0.2260 1.8300 -0.5934
H 0.7014 -4.2835 1.2580
S 0.5478 1.5070 -3.3097
H -1.6981 -2.1008 -1.0875
C -1.8210 -1.0673 -0.7659
H 0.4362 -2.6544 3.4938
O 0.3451 -2.5460 0.2529
H 1.8850 -2.5499 2.4819
N -2.1257 2.8653 -0.9783

## CO[C@@]1(C[C@H](C)c2c[nH]nc2S)NCCO1, C10H17N3O2S

Rotational constants (GHz): 0.676, 0.369, 0.343

33
CO[C@@]1(C[C@H](C)c2c[nH]nc2S)NCCO1 C10H17N3O2S
C -1.3901 -2.6992 -0.8583
H -3.4013 -0.5897 -1.7107
C 2.1586 1.8889 0.1967
H -3.9428 0.7970 -0.7305
C -3.0868 0.1906 -1.0137
H -2.4572 -2.7622 -0.6477
H -0.7379 1.2186 1.2030
C -1.1391 -0.5135 0.0386
H -1.8460 1.9533 -1.0700
C -0.5108 0.1502 1.2584
H 1.2971 -2.0576 -0.6368
C 1.3909 0.5129 2.8282
H 1.1934 -1.1224 1.4648
C 1.8284 0.5604 0.3749
H -0.9404 -3.6813 -0.7454
N 2.9392 1.9577 -0.9035
H 0.0752 0.5021 -1.2659
S 2.5411 -1.8051 -1.0715
H 1.1730 1.5809 2.8863
O -0.7455 -1.8590 0.0898
H 3.3656 2.7696 -1.3078
H -2.0024 1.1450 -2.6480
N 3.1454 0.7617 -1.4813
H -1.0396 -0.2485 2.1254
C 0.9954 -0.0496 1.4632
C -1.9260 0.9833 -1.5746
H 1.9116 2.7675 0.7675
N -0.8389 0.0723 -1.2554
C 2.4778 -0.0908 -0.7072
O -2.5449 -0.3924 0.1688
H 0.8324 0.0172 3.6215
H -1.2301 -2.3323 -1.8715
H 2.4547 0.3742 3.0127